## Computed geometry and vibrations (gas phase, Å, at the energy minimum)

### CO[C@H]1NC[C@H]1/C(=N\C1CCCCC1)S(C)(=O)=O, C12H22N2O3S

40
CO[C@H]1NC[C@H]1/C(=N\C1CCCCC1)S(C)(=O)=O C12H22N2O3S
C -3.2137 -0.5339 1.0504
O -2.2739 -0.3168 0.0164
C -2.3008 0.9996 -0.4289
N -1.7661 1.9845 0.5234
C -0.7832 2.4824 -0.4693
C -1.1781 1.3398 -1.4358
C -0.1716 0.2693 -1.7617
N 0.6636 -0.3841 -1.0768
C 0.7946 -0.2097 0.3634
C 0.6363 -1.5754 1.0231
C 0.8366 -1.4625 2.5304
C 2.2000 -0.8627 2.8603
C 2.3878 0.4834 2.1677
C 2.1774 0.3616 0.6615
S -0.1816 -0.0957 -3.5206
C 0.9379 -1.4410 -3.7129
O 0.3528 1.0565 -4.1935
O -1.5062 -0.5413 -3.8536
H -4.2298 -0.3265 0.7013
H -2.9909 0.0966 1.9139
H -3.1393 -1.5785 1.3369
H -3.3040 1.2411 -0.7989
H -2.4292 2.6713 0.8525
H -1.0108 3.4643 -0.8811
H 0.2421 2.4760 -0.1049
H -1.5844 1.7129 -2.3728
H 0.0310 0.4536 0.7749
H 1.3779 -2.2553 0.5941
H -0.3516 -1.9708 0.7867
H 0.7308 -2.4437 2.9951
H 0.0515 -0.8256 2.9494
H 2.3150 -0.7510 3.9392
H 2.9833 -1.5493 2.5254
H 1.6677 1.2004 2.5736
H 3.3823 0.8817 2.3727
H 2.9290 -0.3042 0.2283
H 2.2924 1.3326 0.1752
H 1.9279 -1.1340 -3.3955
H 0.5830 -2.2850 -3.1314
H 0.9141 -1.6603 -4.7783

Harmonic vibrations (cm^-1): 30, 43, 56, 64, 69, 102, 104, 133, 150, 181, 192, 206, 210, 230, 244, 267, 272, 310, 332, 361, 426, 441, 448, 479, 492, 504, 526, 541, 573, 649, 708, 760, 773, 803, 811, 860, 863, 900, 910, 931, 945, 956, 972, 974, 989, 1007, 1023, 1050, 1053, 1074, 1081, 1092, 1102, 1120, 1138, 1142, 1176, 1182, 1188, 1194, 1212, 1222, 1248, 1277, 1282, 1291, 1292, 1340, 1349, 1351, 1355, 1359, 1372, 1384, 1386, 1387, 1389, 1396, 1410, 1427, 1450, 1458, 1477, 1487, 1491, 1493, 1497, 1499, 1512, 1520, 1530, 1719, 2998, 3004, 3017, 3019, 3024, 3026, 3029, 3062, 3063, 3071, 3071, 3075, 3076, 3077, 3083, 3096, 3106, 3118, 3146, 3176, 3198, 3556
Zero-point energy: 216.4 kcal/mol
Entropy at 298.15 K (vibrations below 60 cm^-1 counted as 60): 586.9 J/(mol K)
Rotational constants (GHz): 0.510, 0.288, 0.237

### CO[C@H]1NC[C@]2(N)NCO[C@]12NC(=O)[C@@H]1CCOC1, C11H20N4O4

39
CO[C@H]1NC[C@]2(N)NCO[C@]12NC(=O)[C@@H]1CCOC1 C11H20N4O4
C 2.8557 2.1931 -1.9535
O 1.8822 1.4136 -1.2796
C 0.5734 1.7004 -1.7053
N 0.3795 1.2791 -3.0758
C 0.0645 -0.1478 -2.9997
C -0.8297 -0.3377 -1.7705
N -0.6156 -1.6233 -1.1597
N -2.2322 -0.0445 -2.1190
C -2.7027 0.8275 -1.0714
O -1.5875 1.6587 -0.7145
C -0.4209 0.8772 -0.8436
N 0.1783 0.5678 0.4247
C -0.3992 -0.1410 1.4204
O -1.5519 -0.5528 1.3774
C 0.5116 -0.4492 2.5891
C 0.9445 -1.9367 2.5275
C 0.1587 -2.5582 3.6755
O 0.1067 -1.5367 4.6571
C -0.2211 -0.3554 3.9414
H 2.6681 3.2583 -1.7941
H 2.8463 1.9831 -3.0215
H 3.8183 1.9269 -1.5287
H 0.3618 2.7676 -1.6011
H -0.3760 1.8063 -3.4925
H -0.4104 -0.4946 -3.9166
H 0.9871 -0.7059 -2.8494
H -1.2555 -1.7379 -0.3817
H -0.8368 -2.3424 -1.8376
H -2.2528 0.4701 -2.9919
H -3.5059 1.4743 -1.4118
H -3.0020 0.2494 -0.2017
H 1.1606 0.7774 0.4869
H 1.3830 0.2032 2.5687
H 2.0126 -2.0174 2.7181
H 0.7262 -2.3905 1.5618
H -0.8527 -2.8217 3.3503
H 0.6370 -3.4272 4.1193
H -1.2977 -0.3082 3.7636
H 0.0944 0.4951 4.5397

Harmonic vibrations (cm^-1): 13, 34, 54, 70, 94, 106, 129, 164, 191, 216, 225, 238, 268, 291, 302, 302, 321, 333, 364, 379, 387, 469, 520, 569, 583, 603, 619, 660, 664, 685, 707, 754, 765, 780, 788, 850, 875, 883, 909, 935, 948, 951, 968, 991, 1002, 1019, 1032, 1036, 1066, 1078, 1103, 1109, 1120, 1126, 1135, 1138, 1165, 1180, 1187, 1200, 1223, 1232, 1238, 1246, 1251, 1263, 1268, 1282, 1306, 1329, 1334, 1363, 1370, 1372, 1391, 1400, 1404, 1417, 1452, 1478, 1480, 1495, 1497, 1506, 1511, 1524, 1525, 1536, 1554, 1657, 1733, 3017, 3018, 3043, 3051, 3068, 3069, 3083, 3096, 3104, 3120, 3123, 3128, 3132, 3154, 3158, 3484, 3501, 3543, 3570, 3618
Zero-point energy: 210.7 kcal/mol
Entropy at 298.15 K (vibrations below 60 cm^-1 counted as 60): 560.1 J/(mol K)
Rotational constants (GHz): 0.670, 0.251, 0.219

### CO[C@H]1NC[C@]2(OC)[C@H]1CC[C@]2(C#N)P(C)C, C12H21N2O2P

38
CO[C@H]1NC[C@]2(OC)[C@H]1CC[C@]2(C#N)P(C)C C12H21N2O2P
C 0.4516 -1.8135 -3.7628
O 0.4745 -1.7467 -2.3528
C -0.7989 -1.4440 -1.7795
N -1.0163 -2.2329 -0.6004
C -0.2794 -1.5786 0.4783
C -0.6571 -0.1043 0.2858
O -1.7583 0.2929 1.0747
C -2.9430 -0.4714 0.9521
C -0.8797 0.0074 -1.2591
C 0.2169 0.9483 -1.7721
C 1.3051 0.8923 -0.6999
C 0.4950 0.8852 0.6101
C -0.0510 2.2273 0.8150
N -0.3864 3.3210 0.9975
P 1.5333 0.3905 2.0930
C 0.4048 0.8263 3.4704
C 2.6694 1.8288 2.1726
H 1.4582 -2.0608 -4.0878
H 0.1571 -0.8624 -4.2153
H -0.2376 -2.5889 -4.1085
H -1.5651 -1.6600 -2.5288
H -0.7300 -3.1915 -0.7474
H -0.5931 -1.9441 1.4559
H 0.8034 -1.7091 0.3963
H -3.6776 0.0239 1.5803
H -2.8043 -1.4986 1.2895
H -3.3050 -0.4952 -0.0771
H -1.8730 0.4077 -1.4546
H 0.5937 0.6698 -2.7523
H -0.1740 1.9640 -1.8351
H 2.0018 1.7268 -0.7465
H 1.8668 -0.0401 -0.7779
H -0.4514 0.1547 3.4705
H 0.0481 1.8541 3.4017
H 0.9508 0.6949 4.4047
H 3.2287 1.7552 3.1053
H 2.1375 2.7808 2.1519
H 3.3844 1.7902 1.3525

Harmonic vibrations (cm^-1): 41, 53, 98, 107, 120, 139, 143, 154, 166, 180, 188, 203, 218, 224, 230, 260, 278, 300, 324, 334, 349, 393, 419, 442, 456, 479, 515, 519, 610, 639, 687, 693, 731, 765, 787, 835, 852, 883, 892, 912, 915, 935, 949, 964, 978, 996, 1027, 1052, 1073, 1092, 1118, 1127, 1129, 1150, 1167, 1179, 1185, 1185, 1213, 1224, 1232, 1240, 1264, 1287, 1317, 1321, 1323, 1335, 1343, 1356, 1388, 1407, 1457, 1461, 1471, 1476, 1482, 1483, 1484, 1490, 1497, 1502, 1502, 1506, 1521, 1523, 2268, 3000, 3026, 3028, 3029, 3033, 3034, 3057, 3058, 3068, 3092, 3094, 3097, 3118, 3121, 3122, 3130, 3136, 3138, 3139, 3143, 3546
Zero-point energy: 203.6 kcal/mol
Entropy at 298.15 K (vibrations below 60 cm^-1 counted as 60): 568.7 J/(mol K)
Rotational constants (GHz): 0.683, 0.343, 0.309

### CO[C@H]1NC[C@]2(OC)[C@H]1CC[C@@]2(C#N)P(C)C, C12H21N2O2P

38
CO[C@H]1NC[C@]2(OC)[C@H]1CC[C@@]2(C#N)P(C)C C12H21N2O2P
C 3.0393 2.8009 -1.0447
O 1.8003 2.2434 -0.6708
C 1.3364 1.2636 -1.5933
N 2.0660 0.0220 -1.5575
C 1.6396 -0.6568 -0.3369
C 0.1142 -0.4984 -0.3996
O -0.5250 -1.6188 -0.9786
C -0.0725 -2.0343 -2.2537
C -0.0830 0.8348 -1.1854
C -0.8151 1.7885 -0.2383
C -0.4764 1.2635 1.1547
C -0.5528 -0.2700 0.9852
C 0.1392 -0.9742 2.0547
N 0.6530 -1.5452 2.9225
P -2.3764 -0.7980 0.9555
C -2.8355 -0.3185 2.6730
C -2.2791 -2.6065 1.2393
H 3.8493 2.0670 -1.0076
H 3.2619 3.5934 -0.3363
H 2.9919 3.2217 -2.0538
H 1.3832 1.6960 -2.5975
H 3.0665 0.1386 -1.6344
H 2.0303 -0.1877 0.5716
H 1.9305 -1.7059 -0.3333
H -0.1590 -1.2386 -2.9951
H 0.9639 -2.3699 -2.2289
H -0.7155 -2.8625 -2.5384
H -0.6611 0.6435 -2.0870
H -0.5072 2.8220 -0.3703
H -1.8878 1.7170 -0.4120
H 0.5438 1.5455 1.4156
H -1.1375 1.6291 1.9368
H -2.9734 0.7569 2.7624
H -3.7952 -0.7903 2.8863
H -2.1100 -0.6590 3.4135
H -1.6278 -2.8592 2.0769
H -3.2898 -2.9486 1.4643
H -1.9291 -3.1050 0.3411

Harmonic vibrations (cm^-1): 45, 70, 84, 93, 121, 128, 142, 150, 174, 191, 200, 212, 220, 231, 252, 258, 283, 300, 326, 339, 351, 385, 421, 440, 489, 492, 524, 563, 583, 635, 683, 692, 722, 743, 776, 830, 843, 875, 883, 914, 915, 923, 962, 976, 980, 997, 1029, 1065, 1072, 1102, 1107, 1116, 1135, 1151, 1180, 1183, 1184, 1185, 1204, 1217, 1227, 1237, 1262, 1284, 1317, 1324, 1328, 1333, 1346, 1362, 1388, 1394, 1453, 1464, 1473, 1478, 1479, 1485, 1488, 1489, 1496, 1503, 1505, 1510, 1518, 1522, 2265, 2997, 3018, 3025, 3028, 3031, 3034, 3054, 3069, 3074, 3098, 3103, 3106, 3112, 3114, 3125, 3134, 3137, 3138, 3140, 3165, 3557
Zero-point energy: 203.8 kcal/mol
Entropy at 298.15 K (vibrations below 60 cm^-1 counted as 60): 567.2 J/(mol K)
Rotational constants (GHz): 0.729, 0.337, 0.304

### CO[C@H]1NC[C@]2(OC)[C@@H]1CC[C@@]2(C#N)P(C)C, C12H21N2O2P

38
CO[C@H]1NC[C@]2(OC)[C@@H]1CC[C@@]2(C#N)P(C)C C12H21N2O2P
C -4.1845 -0.2980 -2.2716
O -2.7754 -0.3814 -2.2962
C -2.1843 0.2393 -1.1849
N -2.5041 -0.4425 0.0870
C -1.2462 -0.8516 0.7479
C -0.2243 0.1026 0.1482
O -0.4021 1.4436 0.5948
C -0.6366 1.6388 1.9748
C -0.6812 0.0927 -1.3012
C 0.2851 1.0392 -1.9905
C 1.6236 0.7688 -1.2410
C 1.2956 -0.1614 -0.0157
C 1.5208 -1.5589 -0.3667
N 1.7396 -2.6730 -0.5996
P 2.3816 0.3014 1.4394
C 2.1071 -1.1339 2.5526
C 4.0141 -0.1787 0.7516
H -4.5471 -0.7476 -3.1909
H -4.5128 0.7460 -2.2286
H -4.5914 -0.8377 -1.4152
H -2.5119 1.2844 -1.1405
H -3.0216 0.1778 0.6914
H -0.9892 -1.8768 0.4796
H -1.3520 -0.8040 1.8292
H -0.4984 2.7004 2.1591
H -1.6577 1.3617 2.2511
H 0.0661 1.0871 2.6006
H -0.5176 -0.9186 -1.6848
H 0.3712 0.8416 -3.0557
H -0.0184 2.0744 -1.8526
H 2.3667 0.2936 -1.8779
H 2.0472 1.7011 -0.8677
H 2.2866 -2.0876 2.0552
H 1.0893 -1.1216 2.9431
H 2.7886 -1.0392 3.3981
H 4.7512 -0.0888 1.5493
H 4.2992 0.5080 -0.0438
H 4.0236 -1.2013 0.3725

Harmonic vibrations (cm^-1): 52, 66, 76, 107, 116, 136, 145, 150, 165, 186, 188, 204, 211, 216, 226, 239, 261, 280, 296, 315, 335, 360, 403, 442, 464, 516, 520, 558, 600, 641, 678, 690, 728, 757, 782, 806, 832, 868, 887, 896, 910, 920, 959, 966, 974, 1008, 1015, 1035, 1059, 1087, 1107, 1129, 1155, 1171, 1177, 1182, 1189, 1195, 1213, 1223, 1249, 1272, 1278, 1294, 1320, 1326, 1331, 1336, 1354, 1368, 1386, 1430, 1458, 1464, 1472, 1476, 1477, 1481, 1484, 1485, 1496, 1499, 1505, 1510, 1524, 1525, 2262, 2997, 3004, 3008, 3027, 3030, 3047, 3061, 3065, 3076, 3080, 3084, 3114, 3118, 3120, 3120, 3122, 3130, 3139, 3139, 3145, 3564
Zero-point energy: 203.5 kcal/mol
Entropy at 298.15 K (vibrations below 60 cm^-1 counted as 60): 574.4 J/(mol K)
Rotational constants (GHz): 0.807, 0.301, 0.281

### CO[C@H]1NC[C@H]2CCCC[C@@H]2O1, C9H17NO2

29
CO[C@H]1NC[C@H]2CCCC[C@@H]2O1 C9H17NO2
C -2.3293 -0.3009 2.5522
O -1.8836 0.7979 1.7811
C -2.1552 0.6452 0.4210
N -1.7364 1.8553 -0.2181
C -0.2784 1.9865 -0.2577
C 0.3931 0.7354 -0.8076
C 1.9140 0.7785 -0.7416
C 2.5214 -0.5173 -1.2733
C 1.9588 -1.7339 -0.5415
C 0.4331 -1.7628 -0.5946
C -0.1224 -0.4718 -0.0367
O -1.5473 -0.5293 -0.0895
H -1.7835 -1.2121 2.3064
H -3.3964 -0.4786 2.3930
H -2.1598 -0.0396 3.5922
H -3.2234 0.4895 0.2520
H -2.1045 1.8501 -1.1601
H -0.0303 2.8629 -0.8567
H 0.0690 2.1746 0.7596
H 0.0842 0.6055 -1.8528
H 2.2207 0.9247 0.2995
H 2.2874 1.6372 -1.3037
H 2.2989 -0.6052 -2.3406
H 3.6077 -0.4917 -1.1773
H 2.3660 -2.6524 -0.9652
H 2.2783 -1.7002 0.5044
H 0.0915 -1.8716 -1.6272
H 0.0364 -2.6068 -0.0291
H 0.1902 -0.3691 1.0117

Harmonic vibrations (cm^-1): 77, 95, 122, 175, 218, 231, 299, 309, 328, 362, 405, 426, 455, 511, 520, 561, 603, 761, 780, 796, 856, 866, 886, 918, 950, 965, 1001, 1015, 1047, 1068, 1078, 1081, 1115, 1131, 1147, 1170, 1188, 1194, 1195, 1222, 1240, 1265, 1280, 1294, 1314, 1336, 1355, 1370, 1378, 1382, 1384, 1393, 1408, 1418, 1428, 1476, 1489, 1493, 1496, 1498, 1501, 1505, 1509, 1520, 2978, 2995, 3015, 3015, 3021, 3026, 3035, 3049, 3051, 3067, 3078, 3082, 3085, 3090, 3099, 3147, 3540
Zero-point energy: 164.7 kcal/mol
Entropy at 298.15 K (vibrations below 60 cm^-1 counted as 60): 424.7 J/(mol K)
Rotational constants (GHz): 1.663, 0.695, 0.571